Computed electron affinities of radicals (isolated molecules, 298.15 K, machine-learned potential, ±0.5 kcal/mol)

radical	anion	electron affinity (kcal/mol)
ON=C([S])Cc1ccco1	ON=C([S-])Cc1ccco1	72.4